Calculated geometry of N#Cc1cccc(S(=O)(=O)NCN)c1, C8H9N3O2S (gas phase, Å, at the energy minimum)

Rotational constants (GHz): 1.001, 0.413, 0.396

23
C8H9N3O2S
H -2.4327 2.8899 0.3129
C -2.1562 1.5334 2.5812
O 2.8528 -0.1431 -0.7470
C -0.1793 0.6230 1.4621
H -0.9254 -1.0749 -1.3267
C -1.2903 1.4640 1.4387
H 0.9511 -2.4383 0.7526
H 1.0681 1.3108 -1.6160
C 0.7680 -2.2399 -1.3165
H 0.0468 0.0319 2.3380
H -0.9289 2.8020 -1.6536
O 2.4929 -0.6469 1.6766
N -2.8615 1.5900 3.4976
H -1.1496 -2.5756 -1.9338
C -1.5677 2.2432 0.3119
H 0.9514 -3.2742 -1.5984
N -0.6678 -2.0466 -1.2213
S 2.0205 -0.5460 0.3372
C -0.7249 2.1878 -0.7891
C 0.3883 1.3523 -0.7772
C 0.6442 0.5705 0.3444
N 1.4221 -2.0120 -0.0345
H 1.2782 -1.6013 -2.0392